Molecules relaxed and distorted, calculated positions (pm). Atoms in the order of the SMILES, hydrogens last

# CC(C)/C=C\C=C\C1CC1

189 zJ higher:
atom x y z
C1 216.4 -196.2 170.5
C2 95.6 -191.1 77.0
C3 62.8 -331.0 24.8
C4 -22.8 -134.2 149.0
C5 -97.7 -28.7 113.0
C6 -79.7 53.9 -5.1
C7 -161.4 156.1 -34.9
C8 -148.8 245.5 -152.0
C9 -71.3 374.5 -139.6
C10 -18.2 260.0 -203.3
H11 243.7 -96.6 205.0
H12 194.0 -257.3 258.0
H13 302.6 -240.2 120.0
H14 120.7 -127.8 -8.1
H15 149.2 -375.1 -24.9
H16 34.2 -396.5 107.2
H17 -20.0 -327.9 -46.0
H18 -50.2 -186.5 240.2
H19 -181.0 -1.5 176.8
H20 2.3 31.2 -72.1
H21 -244.5 176.7 31.9
H22 -238.0 252.6 -212.9
H23 -110.7 462.2 -188.7
H24 -21.7 392.6 -45.4
H25 -22.2 274.1 -331.9
H26 67.2 208.6 -187.7

Relaxed:
atom x y z
C1 216.4 -196.2 170.5
C2 95.6 -191.1 77.0
C3 62.8 -331.0 24.8
C4 -22.8 -134.2 149.0
C5 -97.7 -28.7 113.0
C6 -79.7 53.9 -5.1
C7 -161.4 156.1 -34.9
C8 -148.8 245.5 -152.0
C9 -71.3 374.5 -139.6
C10 -18.8 262.3 -224.7
H11 243.7 -96.6 205.0
H12 194.0 -257.3 258.0
H13 302.6 -240.2 120.0
H14 120.7 -127.8 -8.1
H15 149.2 -375.1 -24.9
H16 34.2 -396.5 107.2
H17 -20.0 -327.9 -46.0
H18 -50.2 -186.5 240.2
H19 -181.0 -1.5 176.8
H20 2.3 31.2 -72.1
H21 -244.5 176.7 31.9
H22 -238.0 252.6 -212.9
H23 -110.7 462.2 -188.7
H24 -21.7 392.6 -45.4
H25 -22.2 274.1 -331.9
H26 67.2 208.6 -187.7

# C=CCCC(=O)C(=O)O

Relaxed:
atom x y z
C1 282.4 -156.3 8.9
C2 179.3 -116.0 -65.1
C3 39.7 -100.9 -13.4
C4 -8.1 43.2 -23.6
C5 -147.7 62.3 26.2
O6 -218.3 -25.1 71.5
C7 -205.4 204.8 19.3
O8 -144.4 297.7 -25.3
O9 -329.1 212.6 67.8
H10 269.7 -182.1 113.2
H11 381.6 -165.1 -32.9
H12 195.5 -90.9 -169.4
H13 -28.5 -164.6 -70.1
H14 34.6 -134.1 90.3
H15 -4.4 80.6 -126.2
H16 56.3 111.1 32.8
H17 -353.1 122.7 95.9

625 zJ higher:
atom x y z
C1 278.0 -164.0 10.3
C2 184.4 -115.4 -65.1
C3 37.0 -101.2 -6.7
C4 1.9 33.7 -28.3
C5 -132.8 65.0 22.6
O6 -224.1 -31.7 68.3
C7 -203.9 204.8 11.1
O8 -150.6 297.9 -18.8
O9 -318.8 189.1 64.5
H10 260.2 -193.2 114.7
H11 385.9 -183.7 -31.4
H12 178.9 -93.7 -167.5
H13 -32.6 -145.3 -78.9
H14 25.9 -121.6 89.0
H15 -10.0 82.7 -131.3
H16 49.4 111.8 37.1
H17 -349.3 117.9 96.5

# O=C(/C=C/[C@@H](O)[SiH3])c1ccc([N+](=O)[O-])cc1

1234 zJ higher:
atom x y z
O1 -0.2 -62.4 234.6
C2 -15.0 -54.9 126.6
C3 97.9 -79.6 27.5
C4 218.8 -130.6 90.8
C5 348.1 -173.1 6.9
O6 313.4 -180.9 -135.3
Si7 459.5 -32.6 9.4
C8 -142.3 0.0 58.3
C9 -121.8 78.8 -69.1
C10 -244.1 128.3 -120.7
C11 -364.2 122.6 -62.6
N12 -489.5 196.6 -103.2
O13 -462.8 251.4 -227.4
O14 -569.8 183.7 -30.6
C15 -350.5 82.2 71.3
C16 -245.3 16.0 118.5
H17 90.3 -83.9 -72.3
H18 244.9 -128.3 198.4
H19 397.5 -241.5 67.4
H20 259.4 -251.4 -150.3
H21 405.6 114.2 -73.6
H22 499.5 9.8 154.8
H23 585.2 -73.9 -67.6
H24 -43.6 68.3 -133.3
H25 -237.1 175.6 -242.0
H26 -453.4 73.4 126.2
H27 -244.9 -27.3 223.9

Relaxed:
atom x y z
O1 -5.8 -68.2 233.7
C2 -7.5 -48.6 113.5
C3 106.5 -85.8 26.6
C4 222.8 -123.1 81.3
C5 343.7 -162.2 4.3
O6 318.9 -185.6 -133.9
Si7 473.5 -23.4 10.6
C8 -128.1 14.2 50.4
C9 -124.2 73.7 -75.7
C10 -237.5 134.2 -128.6
C11 -354.0 132.3 -53.7
N12 -474.7 195.1 -109.6
O13 -464.8 249.4 -218.6
O14 -577.2 188.9 -43.5
C15 -361.3 73.8 71.8
C16 -246.9 15.3 123.8
H17 95.3 -83.0 -80.7
H18 231.0 -123.1 189.5
H19 388.3 -250.5 51.8
H20 257.4 -259.0 -141.5
H21 418.3 94.3 -58.4
H22 500.5 8.4 152.1
H23 596.9 -69.7 -55.1
H24 -32.5 75.6 -132.8
H25 -236.7 182.1 -225.1
H26 -454.4 75.0 126.2
H27 -247.5 -29.9 221.8

# CC(=O)[C@@H](Cl)C[Si](C)(C)C

Relaxed:
atom x y z
C1 36.6 -302.6 13.1
C2 76.8 -180.7 91.3
O3 33.9 -157.7 202.3
C4 170.7 -79.7 27.0
Cl5 311.4 -166.7 -44.7
C6 100.7 5.3 -77.5
Si7 -47.5 108.1 -18.3
C8 -198.8 0.4 1.3
C9 -78.4 234.6 -152.1
C10 -5.2 191.7 142.9
H11 -54.9 -343.0 55.0
H12 23.9 -279.4 -92.5
H13 115.8 -377.0 20.3
H14 211.6 -18.4 106.8
H15 68.8 -57.9 -160.9
H16 174.1 75.0 -118.5
H17 -220.7 -54.1 -90.7
H18 -285.8 62.2 24.3
H19 -187.3 -71.8 82.0
H20 -166.3 295.0 -128.8
H21 -95.7 186.9 -248.7
H22 6.5 302.2 -162.9
H23 11.1 117.6 221.4
H24 -86.2 257.4 174.7
H25 85.1 252.3 133.8

39 zJ higher:
atom x y z
C1 36.6 -302.6 13.1
C2 76.8 -180.7 91.3
O3 33.9 -157.7 202.3
C4 170.7 -79.7 27.0
Cl5 311.4 -166.7 -44.7
C6 93.3 -1.7 -73.5
Si7 -47.5 108.1 -18.3
C8 -198.8 0.4 1.3
C9 -78.4 234.6 -152.1
C10 -5.2 191.7 142.9
H11 -54.9 -343.0 55.0
H12 23.9 -279.4 -92.5
H13 115.8 -377.0 20.3
H14 211.6 -18.4 106.8
H15 68.8 -57.9 -160.9
H16 174.1 75.0 -118.5
H17 -220.7 -54.1 -90.7
H18 -285.8 62.2 24.3
H19 -187.3 -71.8 82.0
H20 -166.3 295.0 -128.8
H21 -95.7 186.9 -248.7
H22 6.5 302.2 -162.9
H23 11.1 117.6 221.4
H24 -86.2 257.4 174.7
H25 85.1 252.3 133.8

# OCCCSSCC1CC1

Relaxed:
atom x y z
O1 210.7 -107.4 -14.0
C2 234.6 -52.3 -143.3
C3 229.0 98.5 -131.3
C4 96.8 150.4 -76.2
S5 -37.6 116.1 -194.4
S6 -204.1 159.6 -86.8
C7 -246.6 -0.7 -11.5
C8 -140.2 -57.7 77.4
C9 -181.5 -138.5 197.4
C10 -122.1 -1.3 214.9
H11 215.8 -202.9 -20.8
H12 159.2 -87.7 -214.0
H13 333.2 -82.0 -179.9
H14 248.8 142.1 -229.5
H15 308.8 131.4 -64.5
H16 101.3 258.1 -60.8
H17 73.0 102.0 18.1
H18 -273.2 -69.6 -91.5
H19 -337.0 21.0 46.0
H20 -50.4 -90.0 26.5
H21 -287.4 -149.8 215.8
H22 -121.2 -223.9 224.3
H23 -21.6 5.8 253.8
H24 -188.3 78.7 244.5

58 zJ higher:
atom x y z
O1 212.8 -111.5 -18.4
C2 234.4 -57.7 -140.5
C3 229.8 99.2 -131.2
C4 97.3 152.7 -74.3
S5 -37.2 113.1 -191.6
S6 -204.5 162.7 -88.2
C7 -247.5 -0.2 -13.7
C8 -140.4 -56.3 75.5
C9 -180.4 -138.3 197.1
C10 -123.3 -1.8 215.7
H11 218.7 -204.4 -17.3
H12 156.3 -91.0 -210.0
H13 334.6 -83.3 -182.9
H14 247.8 140.7 -229.5
H15 309.9 131.1 -65.3
H16 103.3 257.4 -58.7
H17 72.7 98.9 15.4
H18 -275.2 -70.5 -91.8
H19 -336.4 20.2 46.0
H20 -48.8 -89.5 27.8
H21 -288.4 -151.9 217.8
H22 -122.3 -223.5 224.3
H23 -19.7 10.4 250.3
H24 -184.7 74.7 240.8

# FC[C@@H]1C[C@@H]1c1ccncc1

Relaxed:
atom x y z
F1 -105.0 163.0 -206.1
C2 -51.6 204.5 -84.5
C3 -133.0 150.4 27.9
C4 -66.9 133.0 162.0
C5 -105.6 12.2 81.9
C6 -1.1 -74.6 20.8
C7 -19.8 -131.6 -105.0
C8 79.2 -213.6 -157.5
N9 193.4 -242.7 -94.4
C10 210.4 -188.0 26.2
C11 117.5 -104.6 87.1
H12 51.3 168.5 -79.7
H13 -51.8 313.4 -85.1
H14 -236.4 182.1 28.1
H15 38.4 156.4 167.6
H16 -123.5 157.3 250.6
H17 -193.5 -41.1 115.7
H18 -109.0 -110.3 -162.1
H19 66.5 -258.1 -255.4
H20 303.0 -212.4 76.7
H21 137.4 -63.8 185.4

366 zJ higher:
atom x y z
F1 -100.5 151.1 -201.8
C2 -53.3 201.9 -79.1
C3 -129.9 152.2 22.7
C4 -60.4 131.1 168.2
C5 -106.3 7.7 79.1
C6 1.1 -75.1 25.9
C7 -21.9 -123.9 -106.0
C8 73.4 -211.0 -161.5
N9 196.7 -230.9 -92.0
C10 211.9 -198.9 37.1
C11 119.7 -90.7 92.3
H12 49.5 169.7 -71.7
H13 -41.4 320.4 -90.0
H14 -242.0 178.2 35.9
H15 43.5 149.3 165.6
H16 -118.4 163.4 244.7
H17 -195.4 -37.4 121.5
H18 -116.9 -109.0 -158.4
H19 60.4 -259.3 -259.3
H20 301.2 -212.2 80.3
H21 144.5 -62.5 188.6